# Calculated reaction thermochemistry (isolated molecules, 298.15 K, ±0.02 to 0.05 eV)

reaction: type | reaction enthalpy (eV)
- O=C(c1nc[nH]c1Cl)C12CCNCC1OCC2 + CN (methylamine) = CN=C(c1nc[nH]c1Cl)C12CCNCC1OCC2 + O (water): imine formation with methylamine | -0.024
- O=C(c1nc[nH]c1Cl)C12CCNCC1OCC2 + O[N+](=O)[O-] (nitric acid) = O=C(c1nc([N+](=O)[O-])[nH]c1Cl)C12CCNCC1OCC2 + O (water): nitration of the aromatic ring with nitric acid | -1.060
- O=C(c1nc[nH]c1Cl)C12CCNCC1OCC2 + ClCl (chlorine) = O=C(c1nc[nH]c1Cl)C12CCNC(Cl)C1OCC2 + Cl (hydrogen chloride): chlorination of a saturated carbon | -1.402
- CCCC(C)F + C (methane) = CC(C)F + CCC (propane): exchange of groups with methane | 0.110
- CCCC(C)F + ClCl (chlorine) = CC(F)CC(C)Cl + Cl (hydrogen chloride): chlorination of a saturated carbon | -1.393
- CCCC(C)F + ClCl (chlorine) = CCCC(C)(F)Cl + Cl (hydrogen chloride): chlorination of a saturated carbon | -1.413